Isomers, calculated (isolated molecules, 298.15 K):

C8H14O2 (±0.2 kcal/mol)

{"isomer": "C1COO[C@@H]2CCC[C@@H]2C1", "relative_enthalpy_kcal_per_mol": 0.0}
{"isomer": "C1COO[C@@H]2CCC[C@H]2C1", "relative_enthalpy_kcal_per_mol": 3.9}

C15H26N4O2 (±0.3 kcal/mol)

{"isomer": "CC(=O)[C@@H]1[C@@H](/C=N/[C@H]2CCNC2)CCC[C@H]1C(=O)CNN", "relative_enthalpy_kcal_per_mol": 0.0}
{"isomer": "CC(=O)[C@@H]1[C@@H](C(=O)CNN)CCC[C@@H]1/C=N/[C@H]1CCNC1", "relative_enthalpy_kcal_per_mol": 0.5}
{"isomer": "CC(=O)[C@@H]1[C@@H](C(=O)CNN)CCC[C@@H]1/C=N\\[C@@H]1CCNC1", "relative_enthalpy_kcal_per_mol": 6.7}
{"isomer": "CC(=O)[C@@H]1[C@@H](C(=O)CNN)CCC[C@@H]1/C=N\\[C@H]1CCNC1", "relative_enthalpy_kcal_per_mol": 8.4}

C6H10O6S (±0.6 kcal/mol)

{"isomer": "CS(=O)(=O)[C@@H](CCC(=O)O)C(=O)O", "relative_enthalpy_kcal_per_mol": 0.0}
{"isomer": "CC(=O)COC(=O)COS(C)(=O)=O", "relative_enthalpy_kcal_per_mol": 25.5}
{"isomer": "CC(=O)OCC(=O)[C@@H](O)S(C)(=O)=O", "relative_enthalpy_kcal_per_mol": 27.3}
{"isomer": "CC(=O)OCOC(=O)OC[S@@](C)=O", "relative_enthalpy_kcal_per_mol": 30.4}
{"isomer": "COCC(=O)OC(=O)CS(C)(=O)=O", "relative_enthalpy_kcal_per_mol": 36.0}

C14H25N3O2 (±0.8 kcal/mol)

{"isomer": "CC(C)(C)[C@@H](N)[C@@]12CC[C@H](/C(=N\\O)C(N)=O)[C@@H]1CC2", "relative_enthalpy_kcal_per_mol": 0.0}
{"isomer": "CCO[C@@H]1CC[C@@H](CCCc2nnn(C)c2OC)C1", "relative_enthalpy_kcal_per_mol": 9.4}

C13H13NO2 (±0.3 kcal/mol)

{"isomer": "C=C(CO/C=C\\CO)c1ccc(C#N)cc1", "relative_enthalpy_kcal_per_mol": 0.0}
{"isomer": "C=C(CO/C=C/CO)c1ccc(C#N)cc1", "relative_enthalpy_kcal_per_mol": 0.2}

C18H32N2O2S (±0.3 kcal/mol)

{"isomer": "CC(=O)[C@@]12CC[C@@]1(/C(=N/O)C(C)C)[C@@H](N(C)CC(C)(C)C)SC2", "relative_enthalpy_kcal_per_mol": 0.0}
{"isomer": "CC(=O)[C@@]12CC[C@@]1(/C(=N/O)C(C)C)[C@H](N(C)CC(C)(C)C)SC2", "relative_enthalpy_kcal_per_mol": 0.0}
{"isomer": "CC(=O)[C@@]12CC[C@@]1(/C(=N\\O)C(C)C)[C@H](N(C)CC(C)(C)C)SC2", "relative_enthalpy_kcal_per_mol": 4.4}
{"isomer": "CC(=O)[C@@]12CC[C@@]1(/C(=N\\O)C(C)C)[C@@H](N(C)CC(C)(C)C)SC2", "relative_enthalpy_kcal_per_mol": 4.8}